Conformers (computed, isolated molecules, atoms numbered as in the SMILES, hydrogens last, ±0.1 kcal/mol)

**NN[C@@]12S[C@H]1NCCC[C@H]2C#CC1CCC1**

conformer,shape,relative energy (kcal/mol)
1,H17-N1-N2-C3 -72°; N1-N2-C3-S4 -26°,0.00
2,H17-N1-N2-C3 40°; N1-N2-C3-S4 -26°,0.75
3,H17-N1-N2-C3 -173°; N1-N2-C3-S4 -34°,1.66
4,H17-N1-N2-C3 66°; N1-N2-C3-S4 -33°,1.86
5,H17-N1-N2-C3 70°; N1-N2-C3-S4 -34°,2.53

**NN[C@@H]1[C@@H]2S[C@@H](S)C[C@@H]2CNC[C@H]1/C=N\c1cnn[nH]1**

conformer,shape,relative energy (kcal/mol)
1,H21-N1-N2-C3 88°; N1-N2-C3-C4 -162°; S5-C6-S7-H27 -178°; C12-C13-C14-N15 -150°; C14-N15-C16-C17 -1°,0.00
2,H21-N1-N2-C3 91°; N1-N2-C3-C4 -56°; S5-C6-S7-H27 -50°; C12-C13-C14-N15 -116°; C14-N15-C16-C17 -34°,0.15
3,H21-N1-N2-C3 -149°; N1-N2-C3-C4 -154°; S5-C6-S7-H27 -70°; C12-C13-C14-N15 -126°; C14-N15-C16-C17 139°,0.57
4,H21-N1-N2-C3 -151°; N1-N2-C3-C4 -56°; S5-C6-S7-H27 48°; C12-C13-C14-N15 -98°; C14-N15-C16-C17 37°,1.72